# Conformers of CC(C)(C)[C@H]1COCS1, calculated (gas phase, atoms numbered as in the SMILES, hydrogens last, machine-learned potential, ±0.1 kcal/mol)

conformer: shape | relative energy (kcal/mol)
- 1: C1-C2-C5-C6 -175° | 0.00
- 2: C1-C2-C5-C6 179° | 0.58